# Spider cut from silicon carbide, C9H24Si9, heated, 1.5 ps at each temperature, calculated

temperature (K): 300, 700, 1100, 1600, 2200
bonds left from before heating: 100%, 100%, 100%, 100%, 100%
pieces: 1, 1, 1, 1, 1
outcome: holds its shape, holds its shape, bends but holds, bends but holds, holds its shape

Relaxed (Å):
C -5.39 -1.06 1.08
Si -4.51 -2.34 2.11
Si -4.22 -0.03 0.05
C -3.24 -3.22 1.05
C -3.29 -1.09 -1.18
C -2.73 0.58 1.03
Si -2.22 -2.03 0.03
Si -2.22 -0.01 -2.29
Si -2.00 2.04 0.08
C -1.59 -0.55 1.02
C -1.10 1.10 -1.28
C -0.52 2.79 0.96
Si -0.14 0.18 0.07
Si -0.02 2.18 -2.37
Si 0.07 4.24 -0.09
C 0.61 1.66 0.96
C 1.10 3.28 -1.32
Si 2.06 2.24 -0.10
H -6.09 -1.56 0.40
H -5.99 -0.41 1.73
H -3.81 -1.65 3.22
H -5.46 -3.30 2.71
H -4.95 1.10 -0.58
H -3.76 -3.91 0.37
H -2.59 -3.83 1.69
H -3.93 -1.72 -1.80
H -2.99 0.86 2.06
H -1.10 -2.75 -0.62
H -1.41 -0.87 -3.18
H -3.09 0.82 -3.16
H -3.00 3.04 -0.35
H -1.31 -0.82 2.04
H -0.76 3.09 1.99
H 0.85 -0.82 -0.38
H 0.82 1.32 -3.24
H -0.87 3.02 -3.24
H 0.89 5.22 0.66
H -1.06 4.97 -0.70
H 0.92 1.40 1.97
H 1.72 3.90 -1.97
H 3.04 3.06 0.65
H 2.79 1.11 -0.72